**Conformers of O=S(=O)([C@H]1CCS1)[C@H]1CN[C@H]2CCC[C@@]12CCC(F)F, calculated (isolated molecules, atoms numbered as in the SMILES, hydrogens last, ±0.004 eV)**

{"conformer": "1", "shape": "O1-S2-C4-C5 -37°; O1-S2-C8-C9 180°; C14-C15-C16-C17 61°; C15-C16-C17-C18 180°; C16-C17-C18-F19 64°", "relative_energy_ev": 0.000}
{"conformer": "2", "shape": "O1-S2-C4-C5 59°; O1-S2-C8-C9 -27°; C14-C15-C16-C17 -177°; C15-C16-C17-C18 163°; C16-C17-C18-F19 62°", "relative_energy_ev": 0.021}
{"conformer": "3", "shape": "O1-S2-C4-C5 -54°; O1-S2-C8-C9 -35°; C14-C15-C16-C17 71°; C15-C16-C17-C18 -178°; C16-C17-C18-F19 65°", "relative_energy_ev": 0.028}
{"conformer": "4", "shape": "O1-S2-C4-C5 -51°; O1-S2-C8-C9 -28°; C14-C15-C16-C17 -154°; C15-C16-C17-C18 -55°; C16-C17-C18-F19 -175°", "relative_energy_ev": 0.033}
{"conformer": "5", "shape": "O1-S2-C4-C5 -49°; O1-S2-C8-C9 57°; C14-C15-C16-C17 71°; C15-C16-C17-C18 -75°; C16-C17-C18-F19 -44°", "relative_energy_ev": 0.073}